**Calculated reaction enthalpies from bond strengths (isolated molecules, 298.15 K, bond dissociation enthalpies in kJ/mol, ±2 kJ/mol)**

C#CC(C)(C)CC(F)(F)F + ammonia (N) → aminoacetylene (C#CN) + CC(C)CC(F)(F)F
Broken: C-C in C#CC(C)(C)CC(F)(F)F 497, N-H in ammonia (N) 449
Formed: C-N in aminoacetylene (C#CN) 505, C-H in CC(C)CC(F)(F)F 402
ΔH = 946 - 907 = 39 kJ/mol